Computed bond strengths (gas phase, 298.15 K, ±2 kJ/mol)

**CS(=O)(=O)C1CCN(C=O)C(=O)C1**

bond: radicals formed, bond dissociation enthalpy (kJ/mol)
C-S: methyl radical ([CH3]) + O=CN1CCC([S](=O)=O)CC1=O, 303
C-S: C[S](=O)=O + O=CN1CC[CH]CC1=O, 289
C-N: CS(=O)(=O)C1CC[N]C(=O)C1 + formyl radical ([CH]=O), 416
C-H: [CH2]S(=O)(=O)C1CCN(C=O)C(=O)C1 + hydrogen atom ([H]), 437
C-H: CS(=O)(=O)[C]1CCN(C=O)C(=O)C1 + hydrogen atom ([H]), 405
C-H: CS(=O)(=O)C1[CH]CN(C=O)C(=O)C1 + hydrogen atom ([H]), 412
C-H: CS(=O)(=O)C1C[CH]N(C=O)C(=O)C1 + hydrogen atom ([H]), 394
C-H: CS(=O)(=O)C1CCN([C]=O)C(=O)C1 + hydrogen atom ([H]), 407
C-H: CS(=O)(=O)C1[CH]C(=O)N(C=O)CC1 + hydrogen atom ([H]), 390

**CS(=O)(=O)C1CCN(CN)C(=O)C1**

C-S: methyl radical ([CH3]) + NCN1CCC([S](=O)=O)CC1=O, 302
C-S: C[S](=O)=O + NCN1CC[CH]CC1=O, 297
C-N: CS(=O)(=O)C1CC[N]C(=O)C1 + [CH2]N, 378
C-N: [CH2]N1CCC(S(C)(=O)=O)CC1=O + amino radical ([NH2]), 346
C-H: [CH2]S(=O)(=O)C1CCN(CN)C(=O)C1 + hydrogen atom ([H]), 439
C-H: CS(=O)(=O)[C]1CCN(CN)C(=O)C1 + hydrogen atom ([H]), 409
C-H: CS(=O)(=O)C1[CH]CN(CN)C(=O)C1 + hydrogen atom ([H]), 418
C-H: CS(=O)(=O)C1C[CH]N(CN)C(=O)C1 + hydrogen atom ([H]), 379
C-H: CS(=O)(=O)C1CCN([CH]N)C(=O)C1 + hydrogen atom ([H]), 383
N-H: CS(=O)(=O)C1CCN(C[NH])C(=O)C1 + hydrogen atom ([H]), 424
C-H: CS(=O)(=O)C1[CH]C(=O)N(CN)CC1 + hydrogen atom ([H]), 392